## Bond dissociation enthalpies (computed, isolated molecules, 298.15 K, from a machine-learned potential, ±0.5 kcal/mol)

### COC1CCN(N)CC1

| bond | radicals formed | bond dissociation enthalpy (kcal/mol) |
| --- | --- | --- |
| C-O | [CH3] + NN1CCC([O])CC1 | 83.7 |
| C-O | C[O] + NN1CC[CH]CC1 | 86.6 |
| N-N | COC1CC[N]CC1 + [NH2] | 64.1 |
| C-H | [CH2]OC1CCN(N)CC1 + [H] | 95.2 |
| C-H | CO[C]1CCN(N)CC1 + [H] | 95.1 |
| C-H | COC1[CH]CN(N)CC1 + [H] | 101.2 |
| C-H | COC1C[CH]N(N)CC1 + [H] | 92.8 |
| N-H | COC1CCN([NH])CC1 + [H] | 81.4 |

### CCC1COCO1

| bond | radicals formed | bond dissociation enthalpy (kcal/mol) |
| --- | --- | --- |
| C-C | [CH3] + [CH2]C1COCO1 | 90.8 |
| C-C | [CH2]C + [CH]1COCO1 | 86.8 |
| C-H | [CH2]CC1COCO1 + [H] | 101.8 |
| C-H | C[CH]C1COCO1 + [H] | 100.0 |
| C-H | CC[C]1COCO1 + [H] | 94.5 |
| C-H | CCC1[CH]OCO1 + [H] | 95.4 |
| C-H | CCC1CO[CH]O1 + [H] | 93.4 |

### COC(=O)NC(N)=O

| bond | radicals formed | bond dissociation enthalpy (kcal/mol) |
| --- | --- | --- |
| C-O | [CH3] + NC(=O)NC([O])=O | 91.2 |
| C-O | C[O] + NC(=O)N[C]=O | 101.6 |
| C-N | CO[C]=O + [NH]C(N)=O | 107.9 |
| C-N | COC([NH])=O + N[C]=O | 104.9 |
| C-N | COC(=O)N[C]=O + [NH2] | 104.7 |
| C-H | [CH2]OC(=O)NC(N)=O + [H] | 100.0 |
| N-H | COC(=O)[N]C(N)=O + [H] | 117.5 |
| N-H | COC(=O)NC([NH])=O + [H] | 116.1 |

### Nc1cc(CO)n[nH]1

| bond | radicals formed | bond dissociation enthalpy (kcal/mol) |
| --- | --- | --- |
| C-N | [NH2] + OCc1c[c][nH]n1 | 109.0 |
| C-C | Nc1c[c]n[nH]1 + [CH2]O | 105.0 |
| C-O | [CH2]c1cc(N)[nH]n1 + [OH] | 83.8 |
| N-H | [NH]c1cc(CO)n[nH]1 + [H] | 85.0 |
| C-H | Nc1[c]c(CO)n[nH]1 + [H] | 120.9 |
| C-H | Nc1cc([CH]O)n[nH]1 + [H] | 83.2 |
| O-H | Nc1cc(C[O])n[nH]1 + [H] | 106.1 |
| N-H | NC1=CC(CO)=N[N]1 + [H] | 90.1 |